## Vibrations of C1C[C@H]2C[C@H]2[C@H](NC[C@@H]2C[C@H]3CNCS[C@H]3O2)C1, C14H24N2OS, calculated (isolated molecules, harmonic)

Harmonic vibrations (cm^-1): 19, 23, 36, 79, 80, 110, 136, 156, 176, 218, 241, 296, 311, 328, 357, 376, 395, 415, 441, 457, 475, 495, 529, 563, 610, 673, 692, 700, 761, 781, 784, 797, 814, 837, 860, 877, 887, 905, 912, 932, 950, 956, 961, 984, 988, 997, 1010, 1031, 1049, 1057, 1063, 1080, 1091, 1108, 1127, 1132, 1140, 1159, 1165, 1172, 1184, 1206, 1213, 1220, 1237, 1246, 1250, 1280, 1291, 1294, 1302, 1316, 1323, 1331, 1338, 1342, 1352, 1360, 1368, 1376, 1378, 1385, 1404, 1406, 1417, 1442, 1473, 1487, 1489, 1492, 1494, 1498, 1503, 1503, 1510, 1518, 2937, 2979, 2995, 3028, 3033, 3042, 3046, 3055, 3059, 3066, 3068, 3070, 3082, 3087, 3089, 3097, 3109, 3126, 3130, 3157, 3166, 3220, 3512, 3532
Zero-point energy: 235.4 kcal/mol
Entropy at 298.15 K (vibrations below 60 cm^-1 counted as 60): 546.6 J/(mol K)
Rotational constants (GHz): 0.969, 0.166, 0.157